# Calculated deprotonation enthalpies of CC(=O)C=C=CCC(F)(F)F (isolated molecules, 298.15 K, from a machine-learned potential, ±0.5 kcal/mol)

ion formed	atom	deprotonation enthalpy (kcal/mol)
[CH2-]C(=O)C=C=CCC(F)(F)F	C	360.7